Computed bonds broken and formed (gas phase, 298.15 K, bond dissociation enthalpies in kcal/mol, machine-learned potential, ±0.5 kcal/mol):

CSC1CCC(C=O)CC1 + hydrogen, [H][H] → methane, C + O=CC1CCC(S)CC1
Broken: C-S in CSC1CCC(C=O)CC1 73.6, H-H in hydrogen, [H][H] 104.1
Formed: C-H in methane, C 104.7, S-H in O=CC1CCC(S)CC1 87.6
ΔH = 177.7 - 192.3 = -14.6 kcal/mol